Reaction energies, calculated (isolated molecules, 298.15 K, ±3 kJ/mol)

reaction: type | ΔH (kJ/mol) | ΔG (kJ/mol)
Cc1ccccc1C#N + methane, C -> hydrogen cyanide, C#N + Cc1ccccc1C: exchange of groups with methane | 41.7 | 42.4
Cc1ccccc1C#N + nitric acid, O[N+](=O)[O-] -> Cc1c(C#N)cccc1[N+](=O)[O-] + water, O: nitration of the aromatic ring with nitric acid | -106.7 | -99.2